# Calculated bond strengths (isolated molecules, 298.15 K, ±0.02 eV)

## N#CCC(C=O)CCC1CC1

bond: radicals formed; bond dissociation enthalpy (eV)
- C-C: [C]#N + [CH2]C(C=O)CCC1CC1; 5.262
- C-C: [CH2]C#N + O=C[CH]CCC1CC1; 3.164
- C-C: N#CC[CH]CCC1CC1 + formyl radical, [CH]=O; 3.584
- C-C: N#CC[CH]C=O + [CH2]CC1CC1; 3.564
- C-C: [CH2]C(C=O)CC#N + [CH2]C1CC1; 3.785
- C-C: [CH2]CC(C=O)CC#N + [CH]1CC1; 4.279
- C-H: N#C[CH]C(C=O)CCC1CC1 + hydrogen atom, [H]; 4.031
- C-H: N#CC[C](C=O)CCC1CC1 + hydrogen atom, [H]; 3.807
- C-H: N#CCC([C]=O)CCC1CC1 + hydrogen atom, [H]; 3.906
- C-H: N#CCC([CH]CC1CC1)C=O + hydrogen atom, [H]; 4.307
- C-H: N#CCC(C=O)C[CH]C1CC1 + hydrogen atom, [H]; 4.274
- C-H: N#CCC(C=O)CC[C]1CC1 + hydrogen atom, [H]; 4.568
- C-H: N#CCC(C=O)CCC1[CH]C1 + hydrogen atom, [H]; 4.723

## Cc1cccc(O)c1Br

- C-C: methyl radical, [CH3] + Oc1ccc[c]c1Br; 4.556
- C-O: Cc1ccc[c]c1Br + hydroxyl radical, [OH]; 4.948
- C-Br: Cc1[c]c(O)ccc1 + bromine atom, [Br]; 3.685
- C-H: [CH2]c1cccc(O)c1Br + hydrogen atom, [H]; 3.915
- C-H: Cc1[c]ccc(O)c1Br + hydrogen atom, [H]; 4.921
- C-H: Cc1c[c]cc(O)c1Br + hydrogen atom, [H]; 4.903
- C-H: Cc1cc[c]c(O)c1Br + hydrogen atom, [H]; 4.984
- O-H: Cc1cccc([O])c1Br + hydrogen atom, [H]; 3.880

## CSC1CCC(S)C1

- C-S: methyl radical, [CH3] + [S]C1CCC(S)C1; 3.209
- C-S: C[S] + SC1C[CH]CC1; 3.033
- C-S: CSC1C[CH]CC1 + sulfanyl radical, [SH]; 3.115
- C-H: [CH2]SC1CCC(S)C1 + hydrogen atom, [H]; 4.065
- C-H: CS[C]1CCC(S)C1 + hydrogen atom, [H]; 3.911
- C-H: CSC1[CH]CC(S)C1 + hydrogen atom, [H]; 4.163
- C-H: CSC1C[CH]C(S)C1 + hydrogen atom, [H]; 4.155
- C-H: CSC1CC[C](S)C1 + hydrogen atom, [H]; 3.951
- S-H: CSC1CCC([S])C1 + hydrogen atom, [H]; 3.790
- C-H: CSC1[CH]C(S)CC1 + hydrogen atom, [H]; 4.133

## N#CCCC(CC(=O)O)=NO

- C-C: [C]#N + [CH2]CC(CC(=O)O)=NO; 5.277
- C-C: [CH2]C#N + [CH2]C(CC(=O)O)=NO; 3.087
- C-C: [CH2]CC#N + O=C(O)C[C]=NO; 4.355
- C-C: N#CCC[C]=NO + [CH2]C(=O)O; 4.037
- C-C: [CH2]C(CCC#N)=NO + O=[C]O; 3.479
- C-O: N#CCCC(C[C]=O)=NO + hydroxyl radical, [OH]; 4.752
- N-O: [N]=C(CCC#N)CC(=O)O + hydroxyl radical, [OH]; 2.774
- C-H: N#C[CH]CC(CC(=O)O)=NO + hydrogen atom, [H]; 4.069
- C-H: N#CC[CH]C(CC(=O)O)=NO + hydrogen atom, [H]; 3.841
- C-H: N#CCCC([CH]C(=O)O)=NO + hydrogen atom, [H]; 3.721
- O-H: N#CCCC(CC([O])=O)=NO + hydrogen atom, [H]; 4.802
- O-H: N#CCCC(CC(=O)O)=N[O] + hydrogen atom, [H]; 3.716

## C=C(C)C1=CCCC1SC

- C-C: C=[C]C1=CCCC1SC + methyl radical, [CH3]; 4.029
- C-C: C=[C]C + CSC1[C]=CCC1; 5.117
- C-S: C=C(C)C1=CCC[CH]1 + C[S]; 2.643
- C-S: C=C(C)C1=CCCC1[S] + methyl radical, [CH3]; 3.186
- C-H: [CH]=C(C)C1=CCCC1SC + hydrogen atom, [H]; 4.864
- C-H: [CH2]C(=C)C1=CCCC1SC + hydrogen atom, [H]; 3.929
- C-H: C=C(C)C1=[C]CCC1SC + hydrogen atom, [H]; 4.908
- C-H: C=C(C)C1=C[CH]CC1SC + hydrogen atom, [H]; 3.447
- C-H: C=C(C)C1=CC[CH]C1SC + hydrogen atom, [H]; 4.155
- C-H: C=C(C)C1=CCC[C]1SC + hydrogen atom, [H]; 3.677
- C-H: [CH2]SC1CCC=C1C(=C)C + hydrogen atom, [H]; 4.043

## CC(=O)c1nc(C(=O)O)cs1

- C-C: methyl radical, [CH3] + O=[C]c1nc(C(=O)O)cs1; 3.874
- C-C: acetyl radical, C[C]=O + O=C(O)c1cs[c]n1; 4.288
- C-C: CC(=O)c1n[c]cs1 + O=[C]O; 4.641
- C-O: CC(=O)c1nc([C]=O)cs1 + hydroxyl radical, [OH]; 4.773
- C-H: [CH2]C(=O)c1nc(C(=O)O)cs1 + hydrogen atom, [H]; 4.163
- O-H: CC(=O)c1nc(C([O])=O)cs1 + hydrogen atom, [H]; 4.807
- C-H: CC(=O)c1nc(C(=O)O)[c]s1 + hydrogen atom, [H]; 5.215